## Electron affinities of radicals (calculated, isolated molecules, 298.15 K, from a machine-learned potential, ±2 kJ/mol)

radical	anion	electron affinity (kJ/mol)
[CH2]C(=O)C1CCC(C#N)C1	[CH2-]C(=O)C1CCC(C#N)C1	225.5
CC(=O)[C]1CCC(C#N)C1	CC(=O)[C-]1CCC(C#N)C1	173.7
CC(=O)C1CC[C](C#N)C1	CC(=O)C1CC[C-](C#N)C1	145.1
[C]#Cc1ccc(C#N)nc1	[C-]#Cc1ccc(C#N)nc1	379.9
CC[C](O)C(=O)OCC=O	CC[C-](O)C(=O)OCC=O	150.9
CCC([O])C(=O)OCC=O	CCC([O-])C(=O)OCC=O	259.1
CCC(O)C(=O)O[CH]C=O	CCC(O)C(=O)O[CH-]C=O	225.1
O=C([CH]c1ccccc1)Nc1cccc(O)c1	O=C([CH-]c1ccccc1)Nc1cccc(O)c1	196.7
O=C(Cc1ccccc1)[N]c1cccc(O)c1	O=C(Cc1ccccc1)[N-]c1cccc(O)c1	278.4
[O]c1cccc(NC(=O)Cc2ccccc2)c1	O=C(Cc1ccccc1)Nc1cccc([O-])c1	250.5